# Binding of pairs of molecules, computed (gas phase, best geometry found, against the relaxed molecules far apart, ±0.1 kcal/mol)

| pair | interaction energy (kcal/mol) | closest contact |
| --- | --- | --- |
| CCCCOC with ammonia (N) | -4.0 | O···H 2.17 Å |
| C=CC(=C)O with chlorobenzene (Clc1ccccc1) | -4.2 | H···C 2.46 Å |
| O/N=C/CCF with chloromethane (CCl) | -4.8 | H···Cl 2.36 Å |
| C/C=C/OC with dimethyl ether (COC) | -3.6 | H···O 2.46 Å |

22
CCCCOC and N, interaction energy -4.0 kcal/mol
C -2.3012 1.5040 0.4693
C -0.8417 1.1367 0.6889
C -0.0668 1.0808 -0.6200
C 1.3586 0.6081 -0.4493
O 1.3478 -0.7387 -0.0086
C 2.6500 -1.2233 0.2182
H -2.3926 2.4673 -0.0346
H -2.8418 1.5680 1.4126
H -2.7877 0.7501 -0.1490
H -0.7806 0.1662 1.1808
H -0.3666 1.8599 1.3573
H -0.0451 2.0731 -1.0779
H -0.5792 0.4146 -1.3168
H 1.8848 1.2263 0.2898
H 1.9095 0.6763 -1.3946
H 2.5626 -2.2518 0.5570
H 3.2473 -1.1952 -0.6982
H 3.1600 -0.6339 0.9858
N -1.4442 -2.1606 -0.4432
H -1.7803 -2.5595 0.4230
H -1.4000 -2.9189 -1.1106
H -0.4926 -1.8495 -0.2800

23
C=CC(=C)O and Clc1ccccc1, interaction energy -4.2 kcal/mol
C 1.0758 3.5468 1.9613
C 0.1450 3.2299 1.0569
C -0.0672 1.8811 0.5457
C -1.0203 1.5863 -0.3498
O 0.7903 0.9598 1.0657
H 1.1873 4.5634 2.3066
H 1.7337 2.7930 2.3669
H -0.5141 3.9874 0.6544
H -1.6660 2.3674 -0.7174
H -1.1647 0.5787 -0.7147
H 0.5916 0.1013 0.6777
Cl -2.0046 -3.0118 1.4714
C -0.9210 -2.5155 0.2192
C 0.4278 -2.3487 0.5121
C 1.2946 -1.9458 -0.5001
C 0.8158 -1.7122 -1.7856
C -0.5352 -1.8900 -2.0616
C -1.4126 -2.2927 -1.0603
H 0.7865 -2.5326 1.5141
H 2.3436 -1.8109 -0.2779
H 1.4916 -1.3930 -2.5651
H -0.9134 -1.7109 -3.0578
H -2.4644 -2.4310 -1.2619

17
O/N=C/CCF and CCl, interaction energy -4.8 kcal/mol
O -2.1971 0.8302 0.2876
N -0.9594 0.2032 0.4323
C -0.9958 -0.6760 1.3525
C 0.2265 -1.4700 1.6726
C 1.4049 -1.1268 0.7926
F 2.4881 -1.9045 1.1808
H -2.0231 1.4923 -0.3921
H -1.9140 -0.8476 1.9087
H 0.0020 -2.5340 1.5765
H 0.4987 -1.3054 2.7172
H 1.1975 -1.3424 -0.2538
H 1.6892 -0.0815 0.8923
C 0.2287 1.6456 -2.4707
Cl -1.0300 2.8401 -2.0506
H -0.0675 1.1610 -3.3931
H 1.1619 2.1802 -2.5990
H 0.2893 0.9356 -1.6540